Geometry, calculated (gas phase, Å, at the energy minimum)

**Fc1ccc([C@@H]2CC[C@@H](C(F)(F)F)CC2)cc1, C13H14F4**

Rotational constants (GHz): 1.706, 0.159, 0.159

31
C13H14F4
H 1.23 0.36 1.74
C -0.16 -2.74 1.01
F -0.03 4.84 0.15
H 0.34 2.63 -1.11
H -1.05 -0.34 1.12
C 1.29 -1.98 -0.73
C -0.93 0.18 -0.95
C -0.98 3.96 -0.21
C 0.35 -4.02 0.90
H -0.54 2.09 1.75
C 1.34 -4.26 -0.04
H -2.31 1.57 -0.04
C -0.43 2.56 -0.34
H -0.18 0.19 -1.75
H -1.95 1.92 -1.73
F -1.95 4.04 0.71
F 1.86 -5.49 -0.15
H 2.60 -3.48 -1.58
H -1.71 -0.51 -1.25
H 1.00 2.79 1.27
F -1.49 4.40 -1.37
C 0.79 0.70 0.80
H 1.67 -1.19 -1.38
C 0.22 2.10 0.96
C 1.82 -3.25 -0.86
H 1.60 0.72 0.06
H 0.01 -4.83 1.53
C -0.27 -0.31 0.34
H -0.94 -2.54 1.74
C 0.29 -1.70 0.20
C -1.51 1.59 -0.79

**Fc1ccc([C@@H]2CC[C@@H](CCl)CC2)cc1, C13H16ClF**

Rotational constants (GHz): 1.981, 0.174, 0.172

31
C13H16ClF
C -0.33 0.23 -0.34
C 0.56 1.06 0.59
H 2.02 -0.97 -1.07
H 0.60 -0.67 2.75
C -1.24 -0.97 1.69
C -0.40 0.61 -2.83
H -1.28 -1.71 -0.34
H -1.43 -1.95 2.14
H -1.00 1.78 1.89
C 0.26 0.09 -1.72
H -1.29 0.76 -0.44
C 2.03 -0.68 -3.19
H 0.60 1.80 2.62
C -0.62 -1.13 0.31
H 0.74 2.04 0.14
H 0.31 -1.69 0.39
C 1.34 -0.15 -4.26
C 1.48 -0.55 -1.92
H -2.21 -0.47 1.60
Cl -1.17 -1.45 4.89
H -0.38 0.89 -4.97
C -0.98 0.08 3.97
C -0.06 1.22 1.97
H -1.98 0.51 3.88
H -0.37 0.73 4.59
C 0.13 0.49 -4.11
H 2.98 -1.18 -3.35
F 1.87 -0.27 -5.49
H -1.35 1.11 -2.69
C -0.35 -0.14 2.61
H 1.53 0.57 0.68

**Fc1ccc([C@@H]2CC[C@@H](Cl)CC2)cc1, C12H14ClF**

Rotational constants (GHz): 2.440, 0.213, 0.213

28
C12H14ClF
H 1.00 4.11 0.19
H -0.10 -1.87 2.77
C 0.60 3.50 -1.82
C -1.59 -1.86 1.22
C -0.35 -2.44 1.87
C 0.02 1.22 -2.17
C -1.31 -0.45 0.71
H 1.94 -1.04 -0.29
F 0.83 4.73 -2.31
H 0.58 1.84 1.10
H -1.88 -2.51 0.38
C 0.73 3.29 -0.46
C 1.11 -1.03 0.41
H -1.09 0.21 1.56
C 0.83 -2.44 0.92
H 0.17 2.69 -3.75
H -0.25 0.41 -2.84
C 0.49 2.01 0.04
H -2.42 -1.86 1.93
C 0.26 2.49 -2.69
C -0.13 -0.42 -0.26
H 1.71 -2.85 1.42
C 0.13 0.96 -0.81
H 1.40 -0.39 1.25
H 0.60 -3.10 0.08
H -2.20 -0.04 0.22
H -0.39 -1.07 -1.11
Cl -0.68 -4.11 2.44

**Fc1ccc([C@@H]2CC[C@@H](F)CC2)cc1, C12H14F2**

Rotational constants (GHz): 2.443, 0.267, 0.266

28
C12H14F2
H -0.58 2.53 -1.23
C 2.52 -1.22 1.33
F 3.83 -1.33 1.81
H -3.99 -1.03 -0.90
H 1.16 -0.64 -1.78
C -2.60 1.96 -1.67
H 0.57 -1.74 -0.55
C -0.98 0.54 -0.54
C -3.53 0.95 -1.56
H 3.05 -1.84 -0.64
H -1.72 -1.40 0.01
H -0.19 -0.80 1.73
C -3.23 -0.26 -0.96
H -2.87 2.89 -2.14
C 0.41 0.33 0.00
C 1.82 -0.09 2.05
C 1.14 -0.82 -0.70
H 2.40 0.83 1.89
H 3.14 -0.10 -0.36
F -4.76 1.14 -2.05
C -1.95 -0.45 -0.46
H -0.09 0.92 2.02
H 0.98 1.24 -0.19
H 2.03 -2.17 1.56
C -1.32 1.75 -1.15
C 2.55 -1.00 -0.16
H 1.81 -0.28 3.13
C 0.40 0.09 1.52

**N#C[C@@H]1CC[C@@H](C(N)=O)CC1, C8H12N2O**

Rotational constants (GHz): 3.187, 0.535, 0.512

23
C8H12N2O
H 1.84 1.21 0.15
H -2.20 0.30 0.49
O -1.08 -2.78 0.49
C -0.76 -1.89 1.26
C 1.56 0.52 -0.65
H 0.00 0.09 1.61
C -1.30 0.12 -0.10
H 0.81 -1.50 -0.85
H -0.57 -1.30 3.23
H -1.55 1.87 -1.33
C -0.79 1.42 -0.70
H -0.57 2.14 0.10
C 1.04 -0.79 -0.05
C 0.98 2.44 -2.07
C -0.23 -0.56 0.76
H -1.18 -2.91 2.97
H -1.58 -0.58 -0.90
C 0.49 1.18 -1.51
H 1.81 -1.24 0.57
H 2.46 0.34 -1.24
N -0.84 -2.03 2.60
H 0.25 0.52 -2.35
N 1.38 3.44 -2.49